**Bond dissociation enthalpies (computed, gas phase, 298.15 K, ±0.5 kcal/mol)**

O=C(CBr)Cc1ccc([N+](=O)[O-])cc1:

bond	radicals formed	bond dissociation enthalpy (kcal/mol)
C-Br	[CH2]C(=O)Cc1ccc([N+](=O)[O-])cc1 + bromine atom, [Br]	62.9
C-C	O=[C]CBr + [CH2]c1ccc([N+](=O)[O-])cc1	70.1
C-N	O=C(CBr)Cc1cc[c]cc1 + O=[N+][O-]	73.2
C-C	O=[C]Cc1ccc([N+](=O)[O-])cc1 + [CH2]Br	82.0
C-H	O=C([CH]c1ccc([N+](=O)[O-])cc1)CBr + hydrogen atom, [H]	84.0
C-H	O=C([CH]Br)Cc1ccc([N+](=O)[O-])cc1 + hydrogen atom, [H]	91.1
C-C	[CH2]C(=O)CBr + O=[N+]([O-])c1cc[c]cc1	97.3
C-H	O=C(CBr)Cc1[c]cc([N+](=O)[O-])cc1 + hydrogen atom, [H]	113.8
C-H	O=C(CBr)Cc1c[c]c([N+](=O)[O-])cc1 + hydrogen atom, [H]	115.7

O=C(CBr)Cc1cccs1:

bond	radicals formed	bond dissociation enthalpy (kcal/mol)
C-Br	[CH2]C(=O)Cc1cccs1 + bromine atom, [Br]	63.1
C-C	O=[C]CBr + [CH2]c1cccs1	68.7
C-H	O=C([CH]c1cccs1)CBr + hydrogen atom, [H]	79.8
C-C	O=[C]Cc1cccs1 + [CH2]Br	82.7
C-H	O=C([CH]Br)Cc1cccs1 + hydrogen atom, [H]	92.4
C-C	[CH2]C(=O)CBr + [c]1cccs1	102.0
C-H	O=C(CBr)Cc1c[c]cs1 + hydrogen atom, [H]	115.6
C-H	O=C(CBr)Cc1[c]ccs1 + hydrogen atom, [H]	115.9
C-H	O=C(CBr)Cc1cc[c]s1 + hydrogen atom, [H]	117.8